Computed conformers (isolated molecules, atoms numbered as in the SMILES, hydrogens last, ±0.004 eV):

**C=C(C)NC(=O)Nc1ccncc1**

conformer	shape	energy above the lowest (eV)
1	C1-C2-N4-C5 30°; C2-N4-C5-O6 -171°; N4-C5-N7-C8 179°; C5-N7-C8-C9 7°	0.000
2	C1-C2-N4-C5 1°; C2-N4-C5-O6 1°; N4-C5-N7-C8 180°; C5-N7-C8-C9 -173°	0.045
3	C1-C2-N4-C5 172°; C2-N4-C5-O6 -1°; N4-C5-N7-C8 179°; C5-N7-C8-C9 -5°	0.066
4	C1-C2-N4-C5 5°; C2-N4-C5-O6 2°; N4-C5-N7-C8 10°; C5-N7-C8-C9 -148°	0.079
5	C1-C2-N4-C5 159°; C2-N4-C5-O6 -3°; N4-C5-N7-C8 -12°; C5-N7-C8-C9 -30°	0.089

**C=CCNC(=O)NB(O)O**

conformer	shape	energy above the lowest (eV)
1	C1-C2-C3-N4 119°; C2-C3-N4-C5 140°; C3-N4-C5-O6 -5°; N4-C5-N7-B8 -180°; C5-N7-B8-O9 179°; hydrogen bond O10-H···O6 1.85 Å	0.000
2	C1-C2-C3-N4 -122°; C2-C3-N4-C5 -83°; C3-N4-C5-O6 -6°; N4-C5-N7-B8 -3°; C5-N7-B8-O9 0°; hydrogen bond N4-H···O9 1.98 Å	0.198
3	C1-C2-C3-N4 -123°; C2-C3-N4-C5 -83°; C3-N4-C5-O6 -8°; N4-C5-N7-B8 -4°; C5-N7-B8-O9 0°; hydrogen bond N4-H···O9 2.01 Å	0.278
4	C1-C2-C3-N4 -121°; C2-C3-N4-C5 -79°; C3-N4-C5-O6 5°; N4-C5-N7-B8 -30°; C5-N7-B8-O9 -176°	0.294